# Enthalpies of isomers, calculated (gas phase, 298.15 K)

## C12H14O2 (±1 kJ/mol)

isomer                  relative enthalpy (kJ/mol)
CC(=O)C/C=C\COc1ccccc1  4
CC(=O)C/C=C/COc1ccccc1  0

## C7H13ClN2O2S (±1 kJ/mol)

isomer                                 relative enthalpy (kJ/mol)
C[C@@](Cl)(NN)[C@H]1SCC[C@H]1C(=O)O    15
C[C@@](Cl)(NN)[C@@H]1SCC[C@@H]1C(=O)O  11
C[C@@](Cl)(NN)[C@H]1SCC[C@@H]1C(=O)O   2
C[C@@](Cl)(NN)[C@@H]1SCC[C@H]1C(=O)O   0

## C4H3ClFN3O (±0.8 kJ/mol)

isomer                 relative enthalpy (kJ/mol)
O/N=C\c1c(F)n[nH]c1Cl  8
O/N=C/c1c(F)n[nH]c1Cl  0

## C8H15NOS (±0.9 kJ/mol)

isomer                    relative enthalpy (kJ/mol)
C=C[C@@H](S/C=C\OC)N(C)C  6
C=C[C@@H](S/C=C/OC)N(C)C  0

## C21H23N3 (±4 kJ/mol)

isomer                                            relative enthalpy (kJ/mol)
C#Cc1cccc(N[C@@H](/N=C/c2ccccc2)[C@@H]2CCCCN2)c1  130
C=C[C@@]1(Nc2ccccn2)CCC[C@H]1Cc1[nH]cc2ccccc12    0

## C7H6ClNO2 (±2 kJ/mol)

isomer               relative enthalpy (kJ/mol)
COC(=O)c1ccncc1Cl    19
COC(=O)c1cnccc1Cl    14
CC(=O)Oc1cncc(Cl)c1  2
CC(=O)Oc1cnccc1Cl    2
CC(=O)Oc1ccncc1Cl    0

## C6H8O3S (±1.9 kJ/mol)

isomer                        relative enthalpy (kJ/mol)
CC(=O)O[C@@H]1C=C1[S@](C)=O   311
C[S@@](=O)[C@H]1C=C1CC(=O)O   257
C[S@@](=O)C(=O)C(=O)C1CC1     238
CC(=O)[C@@H]1C[C@@H](S)OC1=O  0

## C11H21N5 (±1.1 kJ/mol)

isomer                                   relative enthalpy (kJ/mol)
CC(C)(C)[C@@H]1CC[C@H](Nc2nnc[nH]2)NC1   1
CC(C)(C)[C@@H]1CC[C@@H](Nc2nnc[nH]2)NC1  0